Computed reaction energies (isolated molecules, 298.15 K, machine-learned potential, ±0.6 kcal/mol):

{"reaction": "CC(C)C1CC1N(C)C + ClCl (chlorine) = CC(C)C1CC1N(C)CCl + Cl (hydrogen chloride)", "type": "chlorination of a saturated carbon", "heat_of_reaction_kcal_per_mol": -35.0, "gibbs_energy_of_reaction_kcal_per_mol": -34.4}
{"reaction": "O=C(C=CCF)CO + Cl (hydrogen chloride) = O=C(CO)C(Cl)CCF", "type": "addition of hydrogen chloride to the C=C bond", "heat_of_reaction_kcal_per_mol": -11.6, "gibbs_energy_of_reaction_kcal_per_mol": -0.9}